Conformers of CN(c1cncnc1)[C@]1(O)CNc2cc[nH]c2[C@@H]1F (calculated, gas phase, atoms numbered as in the SMILES, hydrogens last, from a machine-learned potential, ±0.4 kJ/mol)

conformer: shape, relative energy (kJ/mol)
1: C1-N2-C3-C4 61°; C1-N2-C9-O10 -64°; N2-C9-O10-H26 -148°, 0.0
2: C1-N2-C3-C4 112°; C1-N2-C9-O10 59°; N2-C9-O10-H26 -148°, 1.4
3: C1-N2-C3-C4 -155°; C1-N2-C9-O10 153°; N2-C9-O10-H26 -148°, 4.2